Computed heats of reaction (gas phase, 298.15 K, ±3 kJ/mol):

| reaction | reaction enthalpy (kJ/mol) | Gibbs energy of reaction (kJ/mol) |
| --- | --- | --- |
| O=S(=O)(CO)NCC(F)(F)F + chlorine, ClCl = O=S(=O)(NCC(F)(F)F)C(O)Cl + hydrogen chloride, Cl | -111.8 | -109.0 |
| O=S(=O)(CO)NCC(F)(F)F + chlorine, ClCl = O=S(=O)(CO)NC(Cl)C(F)(F)F + hydrogen chloride, Cl | -103.4 | -100.2 |
| O=S(=O)(CO)NCC(F)(F)F + methane, C = CCNS(=O)(=O)CO + fluoroform, FC(F)F | 24.7 | 15.8 |
| O=S(=O)(CO)NCC(F)(F)F + methane, C = CC(F)(F)F + CNS(=O)(=O)CO | -1.8 | -9.6 |